Electron affinities of radicals, computed (gas phase, 298.15 K, from a machine-learned potential, ±0.5 kcal/mol):

radical             anion                electron affinity (kcal/mol)
[NH]CNc1cccc(CO)c1  [NH-]CNc1cccc(CO)c1  35.2
NC[N]c1cccc(CO)c1   NC[N-]c1cccc(CO)c1   45.2
NCNc1cccc(C[O])c1   NCNc1cccc(C[O-])c1   51.2